Calculated proton affinities (gas phase, 298.15 K, from a machine-learned potential, ±2 kJ/mol)

C#Cc1ccc(F)cc1O:

ion formed: atom; proton affinity (kJ/mol)
- C#Cc1ccc(F)cc1[OH2+]: O; 731.2

C#Cc1ccc(NC(C)=O)cc1NC(C)=O:

- C#Cc1ccc(NC(C)=O)cc1NC(C)=[OH+]: O; 919.1
- C#Cc1ccc(NC(C)=[OH+])cc1NC(C)=O: O; 917.0

C#Cc1ccc(OC(C)=O)cc1CO:

- C#Cc1ccc(OC(C)=[OH+])cc1CO: O; 832.3
- C#Cc1ccc(OC(C)=O)cc1C[OH2+]: O; 829.6
- C#Cc1ccc([OH+]C(C)=O)cc1CO: O; 767.2